# Conformers (computed, isolated molecules, atoms numbered as in the SMILES, hydrogens last, machine-learned potential, ±0.4 kJ/mol)

## CP(C)c1cc(N)cc(C[C@@H]2CC[C@@H]3NCCCOC[C@@H]23)c1

| conformer | shape | energy above the lowest (kJ/mol) |
| --- | --- | --- |
| 1 | C1-P2-C4-C5 175°; C5-C6-N7-H30 26°; C8-C9-C10-C11 78°; C9-C10-C11-C12 175° | 0.0 |
| 2 | C1-P2-C4-C5 -170°; C5-C6-N7-H30 -26°; C8-C9-C10-C11 74°; C9-C10-C11-C12 175° | 3.4 |
| 3 | C1-P2-C4-C5 103°; C5-C6-N7-H30 -157°; C8-C9-C10-C11 75°; C9-C10-C11-C12 173° | 4.7 |
| 4 | C1-P2-C4-C5 -10°; C5-C6-N7-H30 26°; C8-C9-C10-C11 -101°; C9-C10-C11-C12 175° | 6.4 |
| 5 | C1-P2-C4-C5 51°; C5-C6-N7-H30 -26°; C8-C9-C10-C11 100°; C9-C10-C11-C12 -62° | 7.0 |

## CP(C)c1cc(N)cc(C[C@@H]2CC[C@H]3NCCCOC[C@H]23)c1

| conformer | shape | energy above the lowest (kJ/mol) |
| --- | --- | --- |
| 1 | C1-P2-C4-C5 11°; C5-C6-N7-H30 -27°; C8-C9-C10-C11 59°; C9-C10-C11-C12 -176° | 0.0 |
| 2 | C1-P2-C4-C5 -142°; C5-C6-N7-H30 -28°; C8-C9-C10-C11 61°; C9-C10-C11-C12 -176° | 0.3 |
| 3 | C1-P2-C4-C5 111°; C5-C6-N7-H30 -27°; C8-C9-C10-C11 -144°; C9-C10-C11-C12 175° | 0.3 |
| 4 | C1-P2-C4-C5 20°; C5-C6-N7-H30 156°; C8-C9-C10-C11 101°; C9-C10-C11-C12 -65° | 1.9 |
| 5 | C1-P2-C4-C5 172°; C5-C6-N7-H30 155°; C8-C9-C10-C11 98°; C9-C10-C11-C12 -63° | 2.2 |